Enthalpies of homolysis of COCc1cccnc1 (calculated, gas phase, 298.15 K, ±2 kJ/mol)

bond: radicals formed; enthalpy of homolysis (kJ/mol)
- C-O: C[O] + [CH2]c1cccnc1; 304.9
- C-H: CO[CH]c1cccnc1 + [H]; 347.4
- C-O: [CH3] + [O]Cc1cccnc1; 351.3
- C-H: [CH2]OCc1cccnc1 + [H]; 404.5
- C-C: [CH2]OC + [c]1cccnc1; 415.7
- C-H: COCc1[c]nccc1 + [H]; 445.8
- C-H: COCc1cc[c]nc1 + [H]; 449.3
- C-H: COCc1[c]ccnc1 + [H]; 470.2
- C-H: COCc1c[c]cnc1 + [H]; 472.8